## Enthalpies of isomers, computed (isolated molecules, 298.15 K)

### C14H26N4O4S (±0.3 kcal/mol)

isomer: relative enthalpy (kcal/mol)
CN([C@@H]1CCCNC1)S(=O)(=O)[C@@]12CC[C@@H]1CCC[C@]2(N)[N+](=O)[O-]: 0.0
CN([C@@H]1CCCNC1)S(=O)(=O)[C@@]12CC[C@@H]1CCC[C@@]2(N)[N+](=O)[O-]: 0.4
CN([C@@H]1CCCNC1)S(=O)(=O)[C@]12CC[C@@H]1CCC[C@@]2(N)[N+](=O)[O-]: 15.1
CN([C@@H]1CCCNC1)S(=O)(=O)[C@@]12CC[C@H]1CCC[C@]2(N)[N+](=O)[O-]: 16.9

### C16H12N2O2 (±0.9 kcal/mol)

C=Cc1nc2c(C(=O)Oc3ccccc3)cccc2[nH]1: 0.0
O=Cc1ccc([C@@H](O)c2cccc3ncccc23)nc1: 5.4

### C9H13FN2O3 (±0.2 kcal/mol)

CC(=O)[C@@]12COC[C@@H]1[C@@H](F)CN2C(N)=O: 0.0
CC(=O)[C@@]12COC[C@@H]1[C@H](F)CN2C(N)=O: 2.1
CC(=O)[C@@]12COC[C@H]1[C@H](F)CN2C(N)=O: 16.5
CC(=O)[C@@]12COC[C@H]1[C@@H](F)CN2C(N)=O: 19.3

### C5H8F3NO2 (±0.5 kcal/mol)

CC(=O)O[C@@H](N)CC(F)(F)F: 0.0
OCC[C@@H]1N[C@H]1OC(F)(F)F: 45.5
COC[C@@H]1N[C@H]1OC(F)(F)F: 55.9
COC[N@@]1C[C@@H]1OC(F)(F)F: 59.4
CC(C)(C[N+](=O)[O-])C(F)(F)F: 69.6
COC[C@@H]1C[N@@]1OC(F)(F)F: 88.6